Enthalpies of isomers, computed (isolated molecules, 298.15 K)

**C10H21NO4S (±1.1 kJ/mol)**

isomer	enthalpy above the lowest of these (kJ/mol)
CS(=O)(=O)[C@]1(O)CCNCC[C@H](CCO)C1	0
CS(=O)(=O)[C@]1(O)CCNCC[C@@H](CCO)C1	12

**C4H6FNO2 (±0.8 kJ/mol)**

isomer	enthalpy above the lowest of these (kJ/mol)
CC(=O)O[C@H]1C[N@]1F	0
CC(=O)O[C@H]1C[N@@]1F	12

**C6H11ClOS (±0.8 kJ/mol)**

isomer	enthalpy above the lowest of these (kJ/mol)
C[S@](=O)C[C@H](Cl)C1CC1	0
C[S@](=O)C[C@@H](Cl)C1CC1	2

**C8H13NO (±0.8 kJ/mol)**

isomer	enthalpy above the lowest of these (kJ/mol)
C=C/C(CCC(C)=O)=N\C	0
C=C/C(CCC(C)=O)=N/C	7

**C5H7FO3 (±0.8 kJ/mol)**

isomer	enthalpy above the lowest of these (kJ/mol)
O=C(O)/C=C/OCCF	0
O=C(O)/C=C\OCCF	17

**C13H21N3 (±3 kJ/mol)**

isomer	enthalpy above the lowest of these (kJ/mol)
CCc1ncnc2c1C[C@H](CN(C)C)CC2	0
C[C@H]1CCCc2nncnc2[C@H]1C(C)(C)C	71

**C3H4Cl2 (±1 kJ/mol)**

isomer	enthalpy above the lowest of these (kJ/mol)
Cl/C=C\CCl	0
C=CC(Cl)Cl	9
Cl[C@H]1C[C@@H]1Cl	37

**C13H14ClNOS (±1.1 kJ/mol)**

isomer	enthalpy above the lowest of these (kJ/mol)
C=C[C@H](S/C=C\NC(C)=O)c1ccc(Cl)cc1	0
C=C[C@H](S/C=C/NC(C)=O)c1ccc(Cl)cc1	21